## Enthalpies of isomers, calculated (gas phase, 298.15 K)

### C5H7FO (±0.014 eV)

isomer: enthalpy above the lowest of these (eV)
C=C/C=C/[C@H](O)F: 0.000
C=C/C=C\OCF: 0.470
C=CO[C@H](F)C=C: 0.534
C=C[C@H](O)/C=C/F: 0.563
C=COC/C=C/F: 0.826

### C5H5ClN4O2 (±0.02 eV)

Nc1nnc(CC(=O)O)nc1Cl: 0.000
NCc1nc(Cl)nnc1C(=O)O: 0.643
CC(=O)CC(=O)n1nnnc1Cl: 1.521

### C8H6ClNO3 (±0.01 eV)

O=C1NC(=O)[C@H](c2ccco2)[C@H]1Cl: 0.000
O=C1NC(=O)[C@H](c2ccco2)[C@@H]1Cl: 0.035

### C13H21F2N3OS (±0.013 eV)

O=C(N[C@]12CCCC[C@@H]1CNCS2)[C@H]1NC[C@H]1C(F)F: 0.000
O=C(N[C@]12CCCC[C@H]1CNCS2)[C@@H]1NC[C@H]1C(F)F: 0.068
O=C(N[C@]12CCCC[C@H]1CNCS2)[C@@H]1NC[C@@H]1C(F)F: 0.222
O=C(N[C@]12CCCC[C@H]1CNCS2)[C@H]1NC[C@H]1C(F)F: 0.281